Geometry (computed, gas phase, Å, at the energy minimum)

C#C[SiH2]OCCC=C, C6H10OSi

18
C#C[SiH2]OCCC=C C6H10OSi
O -0.419 0.335 0.817
H -1.354 0.406 3.120
C 0.701 0.749 -1.258
C -4.002 -1.240 0.935
H -1.101 -0.402 -0.986
H -4.965 -1.505 0.571
C 3.199 0.684 -1.217
H 0.156 1.693 -1.328
H 3.233 0.274 -2.218
H 4.142 0.854 -0.718
C 2.039 0.972 -0.628
C -0.156 -0.222 -0.467
H -0.552 -1.740 2.312
Si -1.241 -0.485 1.961
H 0.826 0.359 -2.270
H 2.035 1.381 0.376
H 0.366 -1.177 -0.356
C -2.906 -0.935 1.355

Rotational constants (GHz): 4.925, 0.675, 0.617

C#CC[C@](O)(C#N)COC, C7H9NO2

19
C#CC[C@](O)(C#N)COC C7H9NO2
H 0.849 2.970 -2.888
H 0.922 -0.228 -0.727
H 2.162 -2.242 -0.248
C 0.398 1.275 1.381
H -1.865 2.185 0.264
C -0.609 0.494 0.619
H -2.151 0.816 -0.802
N 1.178 1.888 1.975
H 0.651 -3.165 -0.431
H -1.150 -0.791 1.936
C -1.373 1.418 -0.333
O 0.552 -1.532 0.841
C 0.211 2.523 -2.166
C -0.518 2.031 -1.344
O -1.569 -0.043 1.496
C 0.096 -0.627 -0.133
H 1.574 -3.257 1.087
C 1.274 -2.606 0.272
H -0.630 -1.108 -0.800

Rotational constants (GHz): 1.692, 0.939, 0.846